Isomers (computed, gas phase, 298.15 K)

C14H17NO (±0.7 kcal/mol)

isomer: enthalpy above the lowest of these (kcal/mol)
CC(C)(C)CC(=O)Cc1ccc(C#N)cc1: 0.0
C#CCCN(C)C(=O)Cc1ccc(C)cc1: 33.7
C#CCCC(=O)N(C)CCc1ccccc1: 34.6
C=CC[C@H](C=C)O/C=C\c1ccc(N)cc1: 45.2

C10H7N3O (±0.2 kcal/mol)

N#CC/C(=N\O)c1ccc(C#N)cc1: 0.0
N#CC/C(=N/O)c1ccc(C#N)cc1: 2.1

C6H13NS (±0.18 kcal/mol)

CC(C)C/C=N/CS: 0.0
CC(C)C/C=N\CS: 3.1

C9H12ClFOS (±0.2 kcal/mol)

O=C[C@]1(Cl)CC[C@H]2SCCC[C@]21F: 0.0
O=C[C@]1(Cl)CC[C@@H]2SCCC[C@]21F: 0.5
O=C[C@]1(Cl)CC[C@H]2SCCC[C@@]21F: 0.7
O=C[C@]1(Cl)CC[C@@H]2SCCC[C@@]21F: 1.0

C2H5FOS (±0.2 kcal/mol)

O[C@H](S)CF: 0.0
OCSCF: 3.8
FCOCS: 4.1
C[S@](=O)CF: 18.7

C11H16N2 (±0.2 kcal/mol)

C(=C\C1CCCCC1)/c1ncc[nH]1: 0.0
C(=C/C1CCCCC1)/c1ncc[nH]1: 0.6

C11H13NO2S (±0.2 kcal/mol)

Cc1ccc(/N=C/C=C/S(C)(=O)=O)cc1: 0.0
Cc1ccc(/N=C/C=C\S(C)(=O)=O)cc1: 1.7
Cc1ccc(/N=C\C=C\S(C)(=O)=O)cc1: 2.8
Cc1ccc(/N=C\C=C/S(C)(=O)=O)cc1: 5.8

C6H9ClS (±0.18 kcal/mol)

CS[C@H]1C[C@@H]1/C=C\Cl: 0.0
CS[C@H]1C[C@H]1/C=C\Cl: 0.2
CS[C@H]1C[C@H]1/C=C/Cl: 1.0
CS[C@H]1C[C@@H]1/C=C/Cl: 1.8